Computed reaction thermochemistry (isolated molecules, 298.15 K, ±2 to 5 kJ/mol)

reaction,heat of reaction (kJ/mol)
CC(=O)NC1CCCC(CN)N1 + C → CC + NCC1CCCC(NC=O)N1,41
CC(=O)NC1CCCC(CN)N1 + ClCl → CC(=O)NC1CCCC(C(N)Cl)N1 + Cl,-140
O=C(C[N+](=O)[O-])OCO + ClCl → O=C(OCO)C(Cl)[N+](=O)[O-] + Cl,-88
O=C(C[N+](=O)[O-])OCO → O=COC(=O)C[N+](=O)[O-] + [H][H],69
COC(=O)C1CCCC(NC(C)=O)C1 + O → CC(=O)O + COC(=O)C1CCCC(N)C1,24
COC(=O)C1CCCC(NC(C)=O)C1 + ClCl → COC(=O)C1(Cl)CCCC(NC(C)=O)C1 + Cl,-118
C#Cc1ccc2c(C(=O)OC)c[nH]c2c1 + [H][H] → C=Cc1ccc2c(C(=O)OC)c[nH]c2c1,-169
C#Cc1ccc2c(C(=O)OC)c[nH]c2c1 + O[N+](=O)[O-] → C#Cc1ccc2c(C(=O)OC)c([N+](=O)[O-])[nH]c2c1 + O,-91
C#CCC(=O)C=CCOC(C)=O + Br → C#CCC(=O)CC(Br)COC(C)=O,-70
C#CCC(=O)C=CCOC(C)=O + C → C#CCC=O + CC=CCOC(C)=O,42
CC(=O)Oc1cc(C(=O)O)ccn1 + CN → CNC(=O)c1ccnc(OC(C)=O)c1 + O,-31
CC(=O)Oc1cc(C(=O)O)ccn1 + ClCl → CC(=O)Oc1nccc(C(=O)O)c1Cl + Cl,-95
NC(=O)CC(=O)CBr + O → NC(=O)CC(O)(O)CBr,-44
NC(=O)CC(=O)CBr + O → N + O=C(O)CC(=O)CBr,9
N#CCOC(=O)NCCc1ccccc1 + O → NC(=O)COC(=O)NCCc1ccccc1,-89
N#CCOC(=O)NCCc1ccccc1 + O[N+](=O)[O-] → N#CCOC(=O)NCCc1cccc([N+](=O)[O-])c1 + O,-130
C=CC1COC(CC)C1 + C → C=CC1COC(C)C1 + CC,11
C=CC1COC(CC)C1 + Br → CCC1CC(C(C)Br)CO1,-82
CC(=O)Oc1nccs1 + ClCl → CC(=O)Oc1ncc(Cl)s1 + Cl,-101
C#CCNC(=O)CS(C)(=O)=O + O → C#CCN + CS(=O)(=O)CC(=O)O,37
C#CCNC(=O)CS(C)(=O)=O + C → C#CC + CNC(=O)CS(C)(=O)=O,4
O=C(Nc1nc(NS(=O)(=O)c2csnn2)n[nH]1)c1cnn[nH]1 + ClCl → O=C(Nc1nc(NS(=O)(=O)c2nnsc2Cl)n[nH]1)c1cnn[nH]1 + Cl,-85
O=C(Nc1nc(NS(=O)(=O)c2csnn2)n[nH]1)c1cnn[nH]1 + O[N+](=O)[O-] → O=C(Nc1nc(NS(=O)(=O)c2csnn2)n[nH]1)c1[nH]nnc1[N+](=O)[O-] + O,-102